**Computed electron affinities of radicals (isolated molecules, 298.15 K, ±0.5 kcal/mol)**

| radical | anion | electron affinity (kcal/mol) |
| --- | --- | --- |
| [CH2]C(=O)Oc1cc(N(C)C)cc(OC)n1 | [CH2-]C(=O)Oc1cc(N(C)C)cc(OC)n1 | 51.0 |
| COc1cc([NH])nc(C(N)=O)c1 | COc1cc([NH-])nc(C(N)=O)c1 | 55.5 |
| COc1cc(N)nc(C([NH])=O)c1 | COc1cc(N)nc(C([NH-])=O)c1 | 66.7 |
| COc1cc([NH])nc(N(C)C)c1 | COc1cc([NH-])nc(N(C)C)c1 | 45.3 |
| COc1cc([O])nc(OC)c1 | COc1cc([O-])nc(OC)c1 | 60.6 |
| [CH2]C(=O)Oc1cc(OC)cc(C(N)=O)n1 | [CH2-]C(=O)Oc1cc(OC)cc(C(N)=O)n1 | 59.5 |
| COc1cc(OC(C)=O)nc(C([NH])=O)c1 | COc1cc(OC(C)=O)nc(C([NH-])=O)c1 | 73.4 |
| [CH2]S(=O)(=O)c1cc(Br)cc(Br)n1 | [CH2-]S(=O)(=O)c1cc(Br)cc(Br)n1 | 64.7 |